**Computed geometry (isolated molecules, Å, at the energy minimum)**

O=C(N[C@H]1c2scnc2N[C@@H]1O)c1ccc(CCO)cc1F, C14H14FN3O3S

Rotational constants (GHz): 0.587, 0.110, 0.100

36
C14H14FN3O3S
O -0.7036 -0.4431 -2.2615
C -0.6606 -0.2874 -1.0429
N -1.5505 0.5143 -0.4213
C -2.5546 1.1656 -1.2360
C -3.4977 2.0357 -0.4862
S -4.7617 1.9129 0.6567
C -5.1224 3.5785 0.3734
N -4.3765 4.1955 -0.5061
C -3.4722 3.3020 -0.9883
N -2.4759 3.5070 -1.9352
C -1.9154 2.1940 -2.2454
O -2.2239 1.8768 -3.5748
C 0.3770 -0.9840 -0.2218
C 1.2541 -1.8336 -0.8999
C 2.2487 -2.5270 -0.2305
C 2.4088 -2.3934 1.1497
C 3.5138 -3.1140 1.8689
C 4.7346 -2.2366 2.0890
O 4.3706 -1.2132 3.0031
C 1.5457 -1.5485 1.8423
C 0.5594 -0.8718 1.1526
F -0.2483 -0.0661 1.8801
H -1.4865 0.6968 0.5639
H -3.0598 0.3996 -1.8276
H -5.9133 4.0619 0.9245
H -2.7420 4.0296 -2.7566
H -0.8336 2.2056 -2.1011
H -1.7676 1.0453 -3.7544
H 1.1204 -1.9310 -1.9673
H 2.9076 -3.1833 -0.7833
H 3.1672 -3.4621 2.8427
H 3.8162 -3.9884 1.2917
H 5.5486 -2.8433 2.4941
H 5.0601 -1.8095 1.1365
H 5.0905 -0.5842 3.0634
H 1.6427 -1.4007 2.9076

O=C(N/C=C/[C@H]1CSC[C@H]1/C=N/O)c1ccccc1, C14H16N2O2S

Rotational constants (GHz): 0.580, 0.139, 0.117

35
C14H16N2O2S
O -1.4447 -2.2152 -1.3412
C -0.6289 -2.1659 -0.4403
N 0.0978 -1.0341 -0.1712
C -0.0533 0.1369 -0.9108
C 0.7333 1.2052 -0.7584
C 0.5997 2.4930 -1.5219
C -0.2926 2.4079 -2.7585
S -2.0114 2.6929 -2.2089
C -1.5146 3.2568 -0.5552
C -0.0347 3.6155 -0.6656
C 0.5985 3.7840 0.6734
N 1.2295 4.8584 0.9364
O 1.7519 4.8167 2.2379
C -0.3435 -3.3391 0.4403
C -0.6552 -4.6022 -0.0612
C -0.4132 -5.7354 0.7024
C 0.1268 -5.6139 1.9796
C 0.4211 -4.3556 2.4920
C 0.1897 -3.2201 1.7238
H 0.8518 -1.0926 0.4898
H -0.8763 0.0950 -1.6097
H 1.5326 1.1673 -0.0240
H 1.5997 2.8142 -1.8232
H -0.0210 3.1827 -3.4723
H -0.2226 1.4404 -3.2504
H -2.1192 4.1137 -0.2687
H -1.6631 2.4548 0.1682
H 0.0689 4.5547 -1.2114
H 0.5168 2.9973 1.4210
H 2.1858 5.6692 2.3148
H -1.0871 -4.6708 -1.0490
H -0.6479 -6.7124 0.3051
H 0.3104 -6.4961 2.5761
H 0.8219 -4.2565 3.4905
H 0.3929 -2.2467 2.1504

O=C(N/C=C/[C@H]1CSC[C@@H]1/C=N/O)c1ccccc1, C14H16N2O2S

Rotational constants (GHz): 0.658, 0.118, 0.106

35
C14H16N2O2S
O 0.0363 -2.6731 1.0148
C -0.8508 -2.1481 0.3692
N -0.6612 -0.9737 -0.3152
C 0.5655 -0.3165 -0.3321
C 0.7629 0.8807 -0.8892
C 2.0907 1.5650 -0.9109
C 2.5336 1.9029 -2.3352
S 3.8040 3.2016 -2.2041
C 3.4640 3.5359 -0.4457
C 2.1094 2.9080 -0.1549
C 1.8138 2.7413 1.2997
N 2.6254 3.1820 2.1754
O 2.1503 2.9122 3.4668
C -2.2219 -2.7324 0.2743
C -3.0736 -2.5005 -0.8058
C -4.3306 -3.0937 -0.8431
C -4.7438 -3.9132 0.2008
C -3.8940 -4.1500 1.2776
C -2.6341 -3.5691 1.3105
H -1.4585 -0.5217 -0.7260
H 1.3535 -0.8737 0.1538
H -0.0669 1.4039 -1.3583
H 2.8408 0.9159 -0.4501
H 1.6894 2.2783 -2.9142
H 2.9454 1.0343 -2.8430
H 3.4664 4.6090 -0.2752
H 4.2335 3.0846 0.1760
H 1.3238 3.5356 -0.5933
H 0.9006 2.2335 1.6022
H 2.8416 3.2779 4.0227
H -2.7517 -1.8940 -1.6421
H -4.9795 -2.9247 -1.6904
H -5.7210 -4.3738 0.1708
H -4.2119 -4.7917 2.0869
H -1.9513 -3.7525 2.1273

O=C(N/C=C\c1cccc(F)c1)c1ccccc1, C15H12FNO

Rotational constants (GHz): 0.710, 0.223, 0.178

30
C15H12FNO
O -0.9006 -3.1843 0.8385
C -0.2797 -2.2152 0.4466
N -0.7813 -0.9379 0.5340
C -2.0514 -0.6814 1.0315
C -2.6255 0.5299 1.0933
C -2.0191 1.8007 0.6763
C -2.8047 2.7644 0.0335
C -2.2538 3.9657 -0.3914
C -0.9067 4.2445 -0.1810
C -0.1487 3.2939 0.4756
F 1.1499 3.5491 0.7123
C -0.6696 2.0901 0.9129
C 1.0798 -2.3276 -0.1612
C 1.9835 -1.2655 -0.2083
C 3.2404 -1.4431 -0.7750
C 3.5971 -2.6787 -1.3026
C 2.7001 -3.7418 -1.2517
C 1.4489 -3.5694 -0.6766
H -0.2911 -0.1972 0.0638
H -2.5698 -1.5724 1.3503
H -3.6510 0.5638 1.4334
H -3.8516 2.5587 -0.1406
H -2.8742 4.6929 -0.8949
H -0.4538 5.1698 -0.5025
H -0.0370 1.4172 1.4748
H 1.7363 -0.3036 0.2219
H 3.9401 -0.6201 -0.7967
H 4.5737 -2.8146 -1.7450
H 2.9784 -4.7041 -1.6570
H 0.7415 -4.3836 -0.6142

O=C(N/C=C\c1cncnc1)[C@H]1CCCOC1, C12H15N3O2

Rotational constants (GHz): 0.972, 0.194, 0.176

32
C12H15N3O2
O 1.2836 -0.7848 -2.1757
C 0.7873 -0.4904 -1.1068
N -0.3772 0.2393 -1.0154
C -1.1012 0.6143 -2.1387
C -2.2421 1.3194 -2.1321
C -2.9205 1.8618 -0.9519
C -4.3151 1.8642 -0.8612
N -4.9763 2.3406 0.1897
C -4.2257 2.8330 1.1768
N -2.8974 2.9214 1.2006
C -2.2605 2.4440 0.1306
C 1.4166 -0.8656 0.2139
C 1.6424 -2.3762 0.2977
C 2.4447 -2.7120 1.5495
C 3.7089 -1.8737 1.6015
O 3.4083 -0.4881 1.5508
C 2.7641 -0.1489 0.3432
H -0.7584 0.4096 -0.1013
H -0.6653 0.2536 -3.0580
H -2.7269 1.4674 -3.0869
H -4.9138 1.4626 -1.6705
H -4.7519 3.2089 2.0434
H -1.1825 2.5581 0.1260
H 0.7820 -0.5431 1.0442
H 2.1902 -2.6839 -0.5952
H 0.6880 -2.9041 0.2923
H 1.8503 -2.5070 2.4423
H 2.7059 -3.7709 1.5623
H 4.2547 -2.0298 2.5289
H 4.3663 -2.1327 0.7618
H 3.3880 -0.4188 -0.5166
H 2.6334 0.9319 0.3546

O=C(N/C=N/O)O[C@H](C(=O)Nc1cnns1)c1nnsc1OCCl, C9H8ClN7O5S2

Rotational constants (GHz): 0.172, 0.135, 0.090

32
C9H8ClN7O5S2
O -1.6189 -1.2473 1.2963
C -0.5027 -1.5790 0.9537
N -0.1059 -2.8498 0.7098
C -0.9808 -3.9234 0.7978
N -0.5343 -5.0830 0.5309
O -1.5546 -6.0289 0.6741
O 0.5222 -0.7322 0.7460
C 0.3030 0.6405 1.1371
C -0.3146 1.4194 -0.0349
O 0.2740 2.2952 -0.6398
N -1.5869 1.0489 -0.3313
C -2.2963 1.5993 -1.3842
C -3.5716 1.2644 -1.7652
N -4.0249 1.9582 -2.8426
N -3.1753 2.8059 -3.3106
S -1.7355 2.8100 -2.4401
C 1.6075 1.2114 1.5581
N 1.7517 1.6792 2.8262
N 2.9091 2.1883 3.0709
S 3.9301 2.1072 1.7348
C 2.7281 1.3610 0.7809
O 2.8490 0.9001 -0.4801
C 3.2385 1.8453 -1.4396
Cl 4.9833 2.2089 -1.3345
H 0.8516 -3.0213 0.4514
H -1.9977 -3.7005 1.0920
H -1.1111 -6.8491 0.4483
H -0.3794 0.6633 1.9864
H -2.0070 0.3085 0.2208
H -4.2058 0.5302 -1.2957
H 3.0596 1.3936 -2.4059
H 2.6957 2.7758 -1.3110